## Computed geometry (gas phase, Å, at the energy minimum)

23
C5H12O4SSi
O 0.71 -2.07 -0.48
H 1.20 0.13 -0.74
H 0.68 2.55 -0.88
C -1.62 -2.47 -0.02
H -1.39 -3.52 -0.13
O 2.32 1.81 1.15
H -0.17 0.72 -3.22
H -2.07 -2.28 0.96
Si -1.03 1.55 -2.35
H -2.34 -2.17 -0.77
C 0.42 0.58 -0.12
O 0.16 1.46 2.35
S 1.19 0.98 1.47
H -2.31 0.85 -2.14
H -0.82 2.31 -0.00
C -0.38 -1.66 -0.17
O -0.64 -0.35 0.08
C -0.14 1.85 -0.72
C 1.78 -0.56 2.08
H 2.43 -1.02 1.35
H 0.94 -1.20 2.33
H 2.34 -0.30 2.99
H -1.28 2.84 -3.01

Structure: CC(=O)O[C@@H](C[SiH3])S(C)(=O)=O

28
C11H13NO2Si
N -1.31 5.52 -0.06
O 2.48 -0.78 1.29
H -1.78 -2.36 -3.49
C -1.10 0.73 0.53
C 0.81 1.26 -0.84
H 1.35 -1.26 -0.73
H 0.34 -1.22 -3.48
O 0.44 -1.72 1.06
C 0.03 0.31 -0.18
C -1.03 4.40 -0.08
H -1.65 -0.06 -2.80
H 1.07 3.34 -1.33
H -1.70 0.01 1.06
C 1.52 -1.99 3.13
Si -0.96 -1.36 -2.78
H -0.36 -3.00 -1.05
H -2.32 2.40 1.11
C -0.67 3.01 -0.11
C 1.57 -1.42 1.75
H -1.62 -1.92 -0.48
C -1.45 2.07 0.57
C 0.47 2.60 -0.82
C 0.37 -1.15 -0.26
H 1.70 0.94 -1.37
H 1.23 -3.04 3.10
H 2.49 -1.88 3.60
H 0.77 -1.46 3.71
C -0.67 -1.95 -1.02

Structure: CC(=O)O[C@@H](C[SiH3])c1ccc(C#N)cc1

31
C9H18O3Si
H 2.81 -0.24 0.60
C 0.34 -0.49 -0.61
H 0.27 -0.50 1.53
H 2.36 -3.81 -2.81
O 1.53 -1.37 -2.80
H 1.52 -4.17 -1.28
C 2.77 0.39 -0.29
C 2.16 -3.47 -1.80
H 3.26 1.34 -0.11
H -3.41 -0.41 1.88
C 1.54 -2.11 -1.85
C -0.70 2.52 1.63
H 3.28 -0.13 -1.09
C -0.43 -0.43 0.69
Si -1.60 1.03 0.97
H 3.10 -3.40 -1.26
H -1.77 1.83 -1.36
H -1.42 3.31 1.89
H -1.05 -1.33 0.74
C -2.83 0.44 2.25
O 0.96 1.74 -1.05
O 1.00 -1.78 -0.66
H -0.00 2.93 0.90
H -2.33 0.14 3.17
H -2.96 0.56 -1.05
H -3.25 2.19 -0.46
C -2.48 1.44 -0.63
H -3.54 1.24 2.50
C 1.35 0.65 -0.70
H -0.15 2.28 2.54
H -0.32 -0.41 -1.47

Structure: CC(=O)O[C@@H](C[Si](C)(C)C)C(C)=O